Conformers (calculated, isolated molecules, atoms numbered as in the SMILES, hydrogens last, ±0.004 eV):

**C=Cc1n[nH]nc1OCC**

| conformer | shape | ΔE (eV) |
| --- | --- | --- |
| 1 | C1-C2-C3-N4 -180°; N6-C7-O8-C9 0°; C7-O8-C9-C10 -180° | 0.000 |
| 2 | C1-C2-C3-N4 -179°; N6-C7-O8-C9 -1°; C7-O8-C9-C10 -80° | 0.027 |
| 3 | C1-C2-C3-N4 0°; N6-C7-O8-C9 0°; C7-O8-C9-C10 179° | 0.048 |
| 4 | C1-C2-C3-N4 1°; N6-C7-O8-C9 3°; C7-O8-C9-C10 79° | 0.073 |

**c1ccc(CCC[C@@H]2C[C@@H]3CSN[C@@H]23)c(CCCc2cocn2)c1**

| conformer | shape | ΔE (eV) |
| --- | --- | --- |
| 1 | C3-C4-C5-C6 -91°; C4-C5-C6-C7 -179°; C5-C6-C7-C8 -66°; C6-C7-C8-C9 -63°; C4-C15-C16-C17 82° | 0.000 |
| 2 | C3-C4-C5-C6 70°; C4-C5-C6-C7 -179°; C5-C6-C7-C8 60°; C6-C7-C8-C9 157°; C4-C15-C16-C17 79° | 0.002 |
| 3 | C3-C4-C5-C6 -96°; C4-C5-C6-C7 64°; C5-C6-C7-C8 179°; C6-C7-C8-C9 53°; C4-C15-C16-C17 81° | 0.033 |
| 4 | C3-C4-C5-C6 67°; C4-C5-C6-C7 -175°; C5-C6-C7-C8 61°; C6-C7-C8-C9 156°; C4-C15-C16-C17 75° | 0.070 |

**c1ccc(CCC[C@@H]2C[C@@H]3CSN[C@H]23)c(CCCc2cocn2)c1**

| conformer | shape | ΔE (eV) |
| --- | --- | --- |
| 1 | C3-C4-C5-C6 -75°; C4-C5-C6-C7 -178°; C5-C6-C7-C8 -179°; C6-C7-C8-C9 177°; C4-C15-C16-C17 -69° | 0.000 |
| 2 | C3-C4-C5-C6 94°; C4-C5-C6-C7 179°; C5-C6-C7-C8 176°; C6-C7-C8-C9 -68°; C4-C15-C16-C17 -105° | 0.173 |
| 3 | C3-C4-C5-C6 100°; C4-C5-C6-C7 -61°; C5-C6-C7-C8 -68°; C6-C7-C8-C9 -68°; C4-C15-C16-C17 -109° | 0.278 |
| 4 | C3-C4-C5-C6 23°; C4-C5-C6-C7 60°; C5-C6-C7-C8 50°; C6-C7-C8-C9 175°; C4-C15-C16-C17 80° | 0.292 |
| 5 | C3-C4-C5-C6 -68°; C4-C5-C6-C7 -73°; C5-C6-C7-C8 73°; C6-C7-C8-C9 174°; C4-C15-C16-C17 101° | 0.311 |

**c1ccc(CCC[C@@H]2C[C@H]3CSN[C@@H]23)c(CCCc2cocn2)c1**

| conformer | shape | ΔE (eV) |
| --- | --- | --- |
| 1 | C3-C4-C5-C6 -98°; C4-C5-C6-C7 66°; C5-C6-C7-C8 -137°; C6-C7-C8-C9 173°; C4-C15-C16-C17 -99° | 0.000 |
| 2 | C3-C4-C5-C6 49°; C4-C5-C6-C7 79°; C5-C6-C7-C8 -66°; C6-C7-C8-C9 -69°; C4-C15-C16-C17 88°; hydrogen bond N13-H···N23 2.18 Å | 0.064 |
| 3 | C3-C4-C5-C6 -33°; C4-C5-C6-C7 -61°; C5-C6-C7-C8 -65°; C6-C7-C8-C9 -175°; C4-C15-C16-C17 70° | 0.086 |
| 4 | C3-C4-C5-C6 -91°; C4-C5-C6-C7 -179°; C5-C6-C7-C8 176°; C6-C7-C8-C9 -72°; C4-C15-C16-C17 81° | 0.155 |
| 5 | C3-C4-C5-C6 104°; C4-C5-C6-C7 -63°; C5-C6-C7-C8 177°; C6-C7-C8-C9 46°; C4-C15-C16-C17 104° | 0.161 |

**CC(C)(COC(F)(F)F)[C@@H]1CCC[C@H]2CCCC[C@@H]21**

| conformer | shape | ΔE (eV) |
| --- | --- | --- |
| 1 | C1-C2-C4-O5 64°; C2-C4-O5-C6 177°; C4-O5-C6-F7 -61°; C1-C2-C10-C11 -180° | 0.000 |
| 2 | C1-C2-C4-O5 -59°; C2-C4-O5-C6 175°; C4-O5-C6-F7 60°; C1-C2-C10-C11 54° | 0.020 |
| 3 | C1-C2-C4-O5 54°; C2-C4-O5-C6 171°; C4-O5-C6-F7 -62°; C1-C2-C10-C11 -64° | 0.043 |
| 4 | C1-C2-C4-O5 -167°; C2-C4-O5-C6 -180°; C4-O5-C6-F7 62°; C1-C2-C10-C11 178° | 0.081 |

**CC(C)(COC(F)(F)F)[C@@H]1CCC[C@H]2CCCC[C@H]21**

| conformer | shape | ΔE (eV) |
| --- | --- | --- |
| 1 | C1-C2-C4-O5 66°; C2-C4-O5-C6 -167°; C4-O5-C6-F7 -177°; C1-C2-C10-C11 -155°; C2 on C10 equatorial; C15 on C14 axial; C18 on C19 equatorial; C13 on C14 equatorial; C10 on C19 axial | 0.000 |
| 2 | C1-C2-C4-O5 -54°; C2-C4-O5-C6 178°; C4-O5-C6-F7 -61°; C1-C2-C10-C11 84°; C2 on C10 equatorial; C15 on C14 axial; C18 on C19 equatorial; C13 on C14 equatorial; C10 on C19 axial | 0.030 |
| 3 | C1-C2-C4-O5 63°; C2-C4-O5-C6 178°; C4-O5-C6-F7 61°; C1-C2-C10-C11 -33°; C2 on C10 equatorial; C15 on C14 axial; C18 on C19 equatorial; C13 on C14 equatorial; C10 on C19 axial | 0.031 |
| 4 | C1-C2-C4-O5 -56°; C2-C4-O5-C6 173°; C4-O5-C6-F7 59°; C1-C2-C10-C11 72° | 0.032 |
| 5 | C1-C2-C4-O5 -54°; C2-C4-O5-C6 176°; C4-O5-C6-F7 -63°; C1-C2-C10-C11 -153°; C2 on C10 equatorial; C15 on C14 axial; C18 on C19 equatorial; C13 on C14 equatorial; C10 on C19 axial | 0.048 |